## Conformers, computed (isolated molecules, atoms numbered as in the SMILES, hydrogens last, ±0.4 kJ/mol)

### CO[C@H]1NC[C@@H](NC(C)=O)[C@H]1SC

conformer,shape,ΔE (kJ/mol)
1,C1-O2-C3-N4 68°; C5-C6-N7-C8 -145°; C6-N7-C8-C9 -169°; C6-C11-S12-C13 -71°; hydrogen bond N7-H···O2 2.23 Å,0.00
2,C1-O2-C3-N4 65°; C5-C6-N7-C8 -87°; C6-N7-C8-C9 180°; C6-C11-S12-C13 178°; hydrogen bond N7-H···O2 2.23 Å,8.84
3,C1-O2-C3-N4 145°; C5-C6-N7-C8 -89°; C6-N7-C8-C9 175°; C6-C11-S12-C13 -165°; hydrogen bond N7-H···O2 2.17 Å,13.42
4,C1-O2-C3-N4 70°; C5-C6-N7-C8 -69°; C6-N7-C8-C9 180°; C6-C11-S12-C13 -164°,19.96

### CO[C@H]1NC[C@@H](NC(C)=O)[C@@H]1SC

conformer,shape,ΔE (kJ/mol)
1,C1-O2-C3-N4 167°; C5-C6-N7-C8 -169°; C6-N7-C8-C9 -172°; C6-C11-S12-C13 77°,0.00
2,C1-O2-C3-N4 169°; C5-C6-N7-C8 -134°; C6-N7-C8-C9 -175°; C6-C11-S12-C13 -51°,5.53
3,C1-O2-C3-N4 69°; C5-C6-N7-C8 54°; C6-N7-C8-C9 176°; C6-C11-S12-C13 165°,5.59
4,C1-O2-C3-N4 66°; C5-C6-N7-C8 63°; C6-N7-C8-C9 173°; C6-C11-S12-C13 171°,10.94
5,C1-O2-C3-N4 75°; C5-C6-N7-C8 -171°; C6-N7-C8-C9 -175°; C6-C11-S12-C13 77°,13.46

### CC(=O)O[C@H](CS(C)(=O)=O)c1ccco1

conformer,shape,ΔE (kJ/mol)
1,C1-C2-O4-C5 171°; C2-O4-C5-C6 -105°; O4-C5-C6-S7 65°; C5-C6-S7-C8 59°; O4-C5-C11-C12 3°,0.00
2,C1-C2-O4-C5 -178°; C2-O4-C5-C6 -82°; O4-C5-C6-S7 175°; C5-C6-S7-C8 79°; O4-C5-C11-C12 -115°,0.82
3,C1-C2-O4-C5 172°; C2-O4-C5-C6 -71°; O4-C5-C6-S7 -41°; C5-C6-S7-C8 -53°; O4-C5-C11-C12 -16°,4.34
4,C1-C2-O4-C5 -178°; C2-O4-C5-C6 -79°; O4-C5-C6-S7 151°; C5-C6-S7-C8 -79°; O4-C5-C11-C12 -110°,4.92
5,C1-C2-O4-C5 177°; C2-O4-C5-C6 -152°; O4-C5-C6-S7 67°; C5-C6-S7-C8 163°; O4-C5-C11-C12 -99°,6.59

### CC(=O)N[C@H]1CCC[C@H](C(=O)O)C1

conformer,shape,ΔE (kJ/mol)
1,C1-C2-N4-C5 180°; C2-N4-C5-C6 157°; C8-C9-C10-O11 -3°; C9-C10-O12-H26 178°; N4 on C5 equatorial; C10 on C9 axial,0.00
2,C1-C2-N4-C5 180°; C2-N4-C5-C6 161°; C8-C9-C10-O11 -21°; C9-C10-O12-H26 177°; N4 on C5 axial; C10 on C9 equatorial,0.40
3,C1-C2-N4-C5 -178°; C2-N4-C5-C6 80°; C8-C9-C10-O11 13°; C9-C10-O12-H26 -178°; N4 on C5 equatorial; C10 on C9 axial,1.02
4,C1-C2-N4-C5 -179°; C2-N4-C5-C6 76°; C8-C9-C10-O11 -133°; C9-C10-O12-H26 178°; N4 on C5 equatorial; C10 on C9 axial,1.11
5,C1-C2-N4-C5 180°; C2-N4-C5-C6 75°; C8-C9-C10-O11 -101°; C9-C10-O12-H26 -177°; N4 on C5 axial; C10 on C9 equatorial,1.78

### CO[C@H]1c2ocnc2C[C@@H](C)[C@H]1C(F)F

conformer,shape,ΔE (kJ/mol)
1,C1-O2-C3-C4 76°; C10-C12-C13-F14 -174°,0.00
2,C1-O2-C3-C4 81°; C10-C12-C13-F14 49°,16.47
3,C1-O2-C3-C4 163°; C10-C12-C13-F14 -34°,17.03
4,C1-O2-C3-C4 81°; C10-C12-C13-F14 61°,17.31
5,C1-O2-C3-C4 84°; C10-C12-C13-F14 -146°,21.23

### O=C(CS)OCCO

conformer,shape,ΔE (kJ/mol)
1,O1-C2-C3-S4 -77°; C2-C3-S4-H11 61°; O1-C2-O5-C6 -1°; C2-O5-C6-C7 69°; O5-C6-C7-O8 -97°; hydrogen bond O8-H···O1 1.94 Å,0.00
2,O1-C2-C3-S4 -30°; C2-C3-S4-H11 40°; O1-C2-O5-C6 -2°; C2-O5-C6-C7 -178°; O5-C6-C7-O8 64°,2.08
3,O1-C2-C3-S4 -106°; C2-C3-S4-H11 -67°; O1-C2-O5-C6 2°; C2-O5-C6-C7 179°; O5-C6-C7-O8 64°,2.51
4,O1-C2-C3-S4 0°; C2-C3-S4-H11 179°; O1-C2-O5-C6 5°; C2-O5-C6-C7 -72°; O5-C6-C7-O8 94°; hydrogen bond O8-H···O1 1.94 Å,6.63
5,O1-C2-C3-S4 31°; C2-C3-S4-H11 -40°; O1-C2-O5-C6 0°; C2-O5-C6-C7 -82°; O5-C6-C7-O8 -69°,7.39